Calculated heats of reaction (isolated molecules, 298.15 K, ±0.7 kcal/mol)

reaction,reaction enthalpy (kcal/mol)
N#CN1CCC(C(F)(F)F)CC1 + O = NC(=O)N1CCC(C(F)(F)F)CC1,-29.7
N#CN1CCC(C(F)(F)F)CC1 + C = CC1CCN(C#N)CC1 + FC(F)F,8.1
CC(=O)Oc1cc([N+](=O)[O-])on1 + ClCl = O=C(CCl)Oc1cc([N+](=O)[O-])on1 + Cl,-21.3
CC(=O)Oc1cc([N+](=O)[O-])on1 + O[N+](=O)[O-] = CC(=O)Oc1noc([N+](=O)[O-])c1[N+](=O)[O-] + O,-14.2